Electron affinities of radicals (calculated, gas phase, 298.15 K, machine-learned potential, ±0.02 eV)

| radical | anion | electron affinity (eV) |
| --- | --- | --- |
| [NH]CC=COCCN | [NH-]CC=COCCN | 0.929 |
| [NH]CCOC=CCN | [NH-]CCOC=CCN | 0.998 |
| [NH]C=COCCCl | [NH-]C=COCCCl | 1.328 |
| N#C[CH]C=COCCF | N#C[CH-]C=COCCF | 1.536 |
| N#C[CH]OC=CC1CO1 | N#C[CH-]OC=CC1CO1 | 1.774 |
| NC(=O)[CH]OC=CO | NC(=O)[CH-]OC=CO | 1.945 |
| N#C[CH]OC=CC(F)F | N#C[CH-]OC=CC(F)F | 2.006 |
| NC(=O)COC=C[O] | NC(=O)COC=C[O-] | 2.381 |
| O=CC=COC[S] | O=CC=COC[S-] | 3.001 |
| [NH]C(=O)COC=CO | [NH-]C(=O)COC=CO | 3.627 |
| N#CC=COCB([O])O | N#CC=COCB([O-])O | 3.888 |